Bonds broken and formed, computed (isolated molecules, 298.15 K, bond dissociation enthalpies in kJ/mol, ±3 kJ/mol)

COc1ccc(CC(=O)OC(C)=O)cc1 + OO -> CC(=O)OC(=O)O + COc1ccc(CO)cc1; broken C-C in COc1ccc(CC(=O)OC(C)=O)cc1 326.9, O-O in OO 209.5; formed C-O in CC(=O)OC(=O)O 464.2, C-O in COc1ccc(CO)cc1 338.9; ΔH 536.4 - 803.1 = -266.7 kJ/mol